# Geometry (calculated, gas phase, Å, at the energy minimum)

23
C8H13NS
H 3.141 2.381 0.222
H 2.693 -1.474 0.970
H 1.180 0.100 1.952
H -2.270 -1.535 -2.771
H -3.843 -1.133 -2.803
S -0.711 0.741 0.653
N -3.130 -1.575 -2.239
H -2.080 -2.642 -0.063
C 2.465 2.823 0.940
H 1.788 0.696 -1.004
C -2.962 -0.849 -0.978
C 1.868 0.169 -0.060
C 1.429 2.148 1.434
H -2.646 0.192 -1.104
C -1.974 -1.565 -0.117
H 3.152 -1.321 -0.813
H -0.308 -1.589 1.166
C -0.984 -0.988 0.570
C 1.075 0.735 1.068
H -3.933 -0.831 -0.478
C 2.610 -0.933 0.036
H 0.775 2.618 2.160
H 2.665 3.835 1.258

Structure: C=CC(C=C)S/C=C\CN